Distorted molecules: calculated positions (Å) and forces (eV/Å, ±0.009); atoms in the order of the SMILES, hydrogens last

O=C(O)C[C@@H](O)c1ccccc1:

Energy above the relaxed shape: 1.00 eV

22
positions, forces
O -2.83 -1.94 1.40 0.08 -0.08 0.01
C -2.87 -0.87 0.84 -0.10 0.45 0.06
O -4.02 -0.19 0.68 -0.03 -0.07 0.02
C -1.70 -0.15 0.23 -0.08 3.42 1.04
C -0.37 -0.80 0.62 0.09 0.28 0.20
O -0.31 -2.13 0.16 -0.12 0.03 -0.05
C 0.77 -0.02 0.02 0.04 0.03 -0.01
C 1.40 -0.45 -1.15 -0.01 -0.04 -0.02
C 2.42 0.31 -1.71 0.01 0.01 0.00
C 2.82 1.50 -1.12 0.01 -0.01 -0.02
C 2.21 1.93 0.05 0.00 0.01 0.03
C 1.19 1.17 0.62 0.01 0.00 0.03
H -4.71 -0.73 1.08 0.01 0.01 -0.03
H -1.74 1.21 0.63 0.11 -4.33 -1.26
H -1.81 -0.17 -0.85 -0.01 0.29 0.06
H -0.27 -0.78 1.71 -0.01 -0.01 -0.03
H -1.04 -2.60 0.60 0.02 0.00 0.00
H 1.09 -1.38 -1.60 0.01 0.02 0.00
H 2.90 -0.03 -2.62 -0.01 0.00 0.00
H 3.62 2.09 -1.55 -0.01 -0.01 0.00
H 2.52 2.84 0.53 0.00 -0.01 -0.01
H 0.72 1.49 1.54 0.00 -0.01 -0.03

Bond to hydrogen, length, relaxed length, force on H away from its neighbour:
O3–H13 0.96 0.96 -0.03
C4–H14 1.42 1.09 -4.51
C4–H15 1.09 1.09 -0.06
C5–H16 1.09 1.09 -0.03
O6–H17 0.97 0.97 -0.01
C8–H18 1.08 1.08 -0.02
C9–H19 1.08 1.08 0.00
C10–H20 1.08 1.08 -0.01
C11–H21 1.07 1.07 -0.01
C12–H22 1.08 1.08 -0.03

C=C/C=C\[C@@H](C)OC=C:

Energy above the relaxed shape: 10.48 eV

21
positions, forces
C 1.31 0.33 -3.35 6.15 -1.35 -16.60
C 0.91 0.00 -2.30 -6.38 3.68 15.22
C 1.03 -1.09 -1.37 8.19 5.94 -34.37
C 0.80 -1.32 -0.36 -11.15 -7.19 37.22
C -0.10 -0.25 0.75 -2.65 -1.19 -9.62
C -1.73 -0.38 0.33 2.02 -3.25 9.20
O 0.21 -0.36 1.97 2.22 -5.87 0.34
C 0.03 0.51 2.84 0.51 1.90 6.08
C -0.47 1.69 2.73 -0.53 1.49 0.83
H 1.43 1.16 -4.04 -0.72 0.69 0.94
H 1.66 -0.64 -4.14 -0.34 2.08 2.19
H 0.42 1.18 -1.78 1.15 -3.27 -0.70
H 1.50 -1.82 -2.02 0.19 -1.05 -0.04
H 0.69 -2.32 0.21 1.21 1.38 -1.20
H 0.13 0.65 0.27 0.62 1.79 0.10
H -1.81 -0.18 -0.62 -0.75 0.78 -5.04
H -2.07 -1.52 0.74 0.65 3.05 -1.64
H -2.23 0.35 1.04 0.29 -0.93 -1.29
H 0.37 0.09 3.76 0.32 0.17 0.96
H -0.64 2.45 3.48 0.21 -0.46 -0.03
H -0.82 1.78 1.78 -1.21 1.59 -2.54

Bond to hydrogen, length, relaxed length, force on H away from its neighbour:
C1–H10 1.09 1.08 -0.15
C1–H11 1.30 1.08 -2.98
C2–H12 1.38 1.08 -3.47
C3–H13 1.08 1.08 0.81
C4–H14 1.16 1.09 -1.90
C5–H15 1.05 1.09 1.63
C6–H16 0.97 1.09 5.14
C6–H17 1.26 1.09 -3.47
C6–H18 1.13 1.09 -1.53
C8–H19 1.07 1.08 0.86
C9–H20 1.08 1.08 -0.38
C9–H21 1.02 1.08 2.93

CCCO[N+](=O)[O-]:

Energy above the relaxed shape: 4.51 eV

14
positions, forces
C 0.02 0.54 -1.71 2.05 4.33 -3.44
C -0.74 0.79 -0.47 -4.02 -11.51 -4.11
C -0.41 -0.20 0.61 -6.64 -6.05 -3.99
O 0.78 -0.15 1.03 5.64 6.45 -2.77
N 1.37 -0.89 1.82 1.05 -2.10 7.07
O 0.69 -1.78 2.28 -0.33 -2.09 -0.22
O 2.41 -0.49 2.38 -0.32 -0.20 -2.17
H 1.18 0.79 -1.56 -2.45 -0.91 -0.43
H -0.33 1.46 -2.67 1.00 -2.69 2.98
H -0.17 -0.39 -2.20 0.20 -0.48 0.11
H -0.73 1.64 -0.18 0.45 10.91 3.74
H -1.96 0.56 -0.74 3.24 0.61 0.88
H -1.20 -0.28 1.31 -0.44 0.58 1.74
H -0.61 -1.42 0.16 0.60 3.15 0.63

Bond to hydrogen, length, relaxed length, force on H away from its neighbour:
C1–H8 1.20 1.09 -2.62
C1–H9 1.37 1.09 -4.14
C1–H10 1.07 1.09 0.33
C2–H11 0.90 1.10 11.54
C2–H12 1.27 1.09 -3.41
C3–H13 1.06 1.09 1.44
C3–H14 1.32 1.09 -3.23

C=C(CO/C=C/C(F)(F)F)P(C)C:

Energy above the relaxed shape: 2.72 eV

25
positions, forces
C -0.13 -1.32 1.67 -6.97 -3.26 16.78
C 0.39 -1.16 0.64 9.33 2.55 -11.45
C -0.24 -1.16 -0.64 -2.35 2.15 -1.93
O -1.71 -1.19 -0.58 0.91 -1.08 -0.27
C -2.36 -0.11 -0.30 -0.86 3.28 0.96
C -1.89 1.15 0.00 3.09 -2.89 -0.58
C -2.71 2.27 0.27 -0.94 2.62 -0.60
F -2.46 2.85 1.47 0.01 -0.21 -0.82
F -4.02 2.03 0.23 -0.27 -0.17 0.12
F -2.50 3.27 -0.71 -0.07 -0.93 1.40
P 2.28 -0.74 0.65 -1.33 -0.19 -0.53
C 2.83 -1.62 -0.92 -4.67 3.90 -1.08
C 2.19 1.08 0.07 -2.65 -3.11 0.09
H -1.20 -1.55 1.88 0.40 0.31 -0.84
H 0.38 -1.42 2.71 -0.38 0.55 -2.20
H -0.08 -1.97 -1.26 0.83 -1.94 -0.79
H 0.04 -0.29 -1.28 -0.12 -0.08 0.49
H -3.44 -0.21 -0.29 0.13 -0.45 -0.14
H -0.78 1.34 0.04 -1.61 -0.13 0.00
H 2.75 -2.63 -0.86 -0.66 -3.10 0.24
H 2.27 -1.17 -1.86 1.03 -1.13 1.79
H 3.79 -1.40 -1.03 4.21 1.04 -0.57
H 1.63 1.14 -0.87 -0.15 0.40 0.41
H 1.81 1.60 0.93 -0.44 0.63 0.14
H 3.15 1.28 -0.10 3.52 1.23 -0.61

Bond to hydrogen, length, relaxed length, force on H away from its neighbour:
C1–H14 1.11 1.09 -0.61
C1–H15 1.16 1.08 -2.18
C3–H16 1.03 1.08 2.12
C3–H17 1.12 1.10 -0.37
C5–H18 1.08 1.08 -0.09
C6–H19 1.13 1.09 -1.61
C12–H20 1.01 1.09 3.15
C12–H21 1.18 1.10 -2.34
C12–H22 0.99 1.09 4.37
C13–H23 1.10 1.09 -0.25
C13–H24 1.07 1.09 0.57
C13–H25 1.00 1.09 3.75

FC[C@H]1C=C[C@H](Cl)C=C1:

Energy above the relaxed shape: 3.48 eV

17
positions, forces
F 0.01 -1.97 2.51 0.60 0.58 -0.14
C 0.51 -0.74 2.05 -2.66 0.14 -1.99
C -0.52 -0.23 0.83 10.34 1.60 -1.86
C -0.01 1.25 0.54 -2.33 -6.04 0.39
C 0.23 1.67 -0.62 1.21 -3.87 -5.44
C 0.18 0.49 -1.78 4.35 8.66 -3.41
Cl -0.96 1.28 -2.94 -0.96 -0.05 -0.62
C -0.09 -0.78 -1.51 -2.98 -5.29 1.92
C -0.54 -1.12 -0.31 1.87 0.85 0.19
H 0.50 -0.02 2.86 0.06 -0.10 -0.03
H 1.45 -0.84 1.57 0.91 -0.42 0.13
H -1.33 -0.28 1.26 -8.65 0.33 4.46
H -0.16 1.77 1.34 -0.31 3.80 4.77
H 0.54 2.57 -1.02 0.41 1.87 -0.34
H 1.14 0.55 -2.54 -1.72 0.00 2.32
H -0.28 -1.58 -2.21 0.79 0.23 -0.94
H -0.58 -2.13 -0.13 -0.92 -2.28 0.60

Bond to hydrogen, length, relaxed length, force on H away from its neighbour:
C2–H10 1.08 1.09 -0.09
C2–H11 1.06 1.09 0.79
C3–H12 0.92 1.10 9.70
C4–H13 0.97 1.08 6.04
C5–H14 1.03 1.08 1.88
C6–H15 1.23 1.09 -2.79
C8–H16 1.08 1.08 0.30
C9–H17 1.03 1.08 2.38

C(=C/[C@@H]1CO1)/c1cccc(-c2cccs2)c1:

Energy above the relaxed shape: 2.86 eV

28
positions, forces
C 1.10 0.54 -2.54 0.20 0.56 -0.03
C 1.49 -0.73 -2.75 -0.05 0.04 0.16
C 1.63 -1.76 -1.70 -0.01 -0.02 0.02
C 2.24 -3.05 -2.01 -0.01 -0.01 0.00
O 0.82 -2.94 -1.87 0.04 0.04 -0.01
C 0.65 1.12 -1.26 -2.36 -6.61 -0.31
C 0.82 2.27 -0.74 8.51 7.55 -10.02
C 0.58 3.01 0.25 -2.86 1.90 6.64
C -0.19 2.28 1.14 -0.67 0.32 1.51
C -0.59 0.97 0.83 -0.04 -0.01 0.10
C -1.44 0.22 1.75 -0.05 -0.01 0.05
C -2.36 0.70 2.65 0.03 -0.04 -0.03
C -3.00 -0.32 3.39 0.03 -0.04 -0.02
C -2.56 -1.57 3.05 -0.02 0.04 0.02
S -1.36 -1.50 1.83 0.00 0.02 0.00
C -0.16 0.41 -0.37 -0.69 -1.57 -0.03
H 1.12 1.22 -3.38 -0.01 0.05 0.04
H 1.75 -1.03 -3.75 -0.03 0.03 0.00
H 1.68 -1.42 -0.68 0.00 0.00 0.01
H 2.58 -3.24 -3.02 0.01 0.00 -0.01
H 2.74 -3.61 -1.23 0.00 0.00 0.01
H 1.61 3.01 -1.63 -1.94 -1.83 2.15
H 0.87 4.02 0.49 0.19 -0.19 -0.52
H -0.50 2.72 2.08 -0.11 -0.12 0.13
H -2.58 1.75 2.75 0.00 0.01 0.00
H -3.76 -0.14 4.13 -0.01 0.00 0.01
H -2.88 -2.52 3.45 0.00 -0.01 0.00
H -0.50 -0.58 -0.65 -0.12 -0.09 0.14

Bond to hydrogen, length, relaxed length, force on H away from its neighbour:
C1–H17 1.08 1.08 0.00
C2–H18 1.08 1.08 -0.02
C3–H19 1.08 1.08 0.01
C4–H20 1.08 1.08 0.01
C4–H21 1.08 1.08 0.01
C7–H22 1.40 1.08 -3.43
C8–H23 1.08 1.08 -0.24
C9–H24 1.08 1.08 0.10
C12–H25 1.08 1.08 0.01
C13–H26 1.08 1.08 0.01
C14–H27 1.08 1.08 0.01
C16–H28 1.08 1.08 0.08

COCN(C)C(=O)CC1CCC1:

Energy above the relaxed shape: 0.39 eV

29
positions, forces
C -2.75 -0.03 1.95 1.02 1.09 0.77
O -2.75 1.36 1.65 0.08 -0.56 -0.10
C -1.57 1.75 0.97 -0.52 0.80 1.07
N -1.48 1.18 -0.31 -1.10 0.87 -0.69
C -2.57 1.52 -1.24 1.28 0.22 -0.76
C -0.65 0.19 -0.68 0.71 -1.61 -2.00
O -0.78 -0.37 -1.79 0.38 0.70 1.82
C 0.48 -0.19 0.28 1.51 1.39 -1.09
C 1.52 -1.08 -0.36 -0.99 -2.31 0.12
C 2.47 -0.60 -1.46 -1.11 -0.26 -1.43
C 3.60 -1.45 -0.89 -1.82 -1.05 0.83
C 2.77 -1.50 0.47 0.35 0.81 -1.29
H -3.63 -0.20 2.52 -0.77 -0.32 0.23
H -2.70 -0.65 1.08 -0.12 -0.32 -0.59
H -1.89 -0.26 2.60 -0.19 -0.03 -0.23
H -1.67 2.85 0.92 0.17 -0.34 -0.22
H -0.70 1.51 1.58 0.15 -0.11 -0.08
H -2.91 2.53 -1.01 0.10 0.07 -0.01
H -2.19 1.43 -2.28 -0.39 0.17 0.91
H -3.40 0.85 -1.12 -0.62 -0.58 0.08
H 0.08 -0.62 1.15 -0.44 -0.65 0.98
H 1.03 0.73 0.62 -0.64 -0.55 -0.25
H 1.00 -2.04 -0.71 0.66 1.22 0.31
H 2.62 0.45 -1.32 0.37 0.66 -0.11
H 2.11 -0.80 -2.51 0.48 0.33 1.03
H 3.60 -2.45 -1.35 0.17 0.40 0.12
H 4.56 -1.04 -0.84 1.31 0.45 -0.06
H 2.76 -2.44 0.99 -0.10 -0.36 0.44
H 3.09 -0.67 1.11 0.03 -0.13 0.18

Bond to hydrogen, length, relaxed length, force on H away from its neighbour:
C1–H13 1.06 1.08 0.81
C1–H14 1.07 1.09 0.66
C1–H15 1.10 1.10 -0.28
C3–H16 1.11 1.10 -0.34
C3–H17 1.09 1.09 0.10
C5–H18 1.09 1.08 0.03
C5–H19 1.11 1.09 -1.00
C5–H20 1.07 1.10 0.85
C8–H21 1.05 1.09 1.25
C8–H22 1.12 1.09 -0.84
C9–H23 1.15 1.09 -1.42
C10–H24 1.07 1.10 0.69
C10–H25 1.13 1.09 -1.17
C11–H26 1.10 1.10 -0.41
C11–H27 1.05 1.09 1.38
C12–H28 1.07 1.09 0.53
C12–H29 1.10 1.09 0.02

C=C[C@@H](COC)N/C=C\CN:

Energy above the relaxed shape: 0.40 eV

27
positions, forces
C 0.14 -2.77 -1.60 1.34 -0.03 0.28
C 0.27 -1.86 -0.64 -1.22 0.28 0.27
C -0.90 -0.98 -0.22 1.67 1.63 0.81
C -1.26 -1.16 1.24 1.94 -1.82 0.74
O -0.12 -0.80 2.06 -0.25 0.11 -1.35
C -0.39 -0.91 3.41 0.47 -0.12 0.99
N -0.60 0.49 -0.42 -0.77 -2.07 1.22
C -0.49 0.90 -1.71 -0.22 -0.44 -0.56
C 0.14 2.01 -2.09 0.54 0.88 -1.17
C 0.90 2.93 -1.16 -1.75 -1.16 -0.53
N 1.75 2.18 -0.31 2.33 -1.16 1.25
H 1.00 -3.36 -1.88 -0.12 -0.10 -0.08
H -0.76 -2.92 -2.14 -0.82 -0.06 -0.41
H 1.18 -1.74 -0.08 0.21 0.09 0.01
H -1.76 -1.20 -0.79 -0.88 -0.33 -0.73
H -1.50 -2.23 1.48 0.02 0.78 -0.40
H -2.07 -0.55 1.52 -1.28 0.97 0.25
H -1.23 -0.29 3.71 -0.29 0.14 0.09
H -0.61 -1.95 3.69 -0.07 0.02 0.03
H 0.49 -0.58 4.00 -0.47 -0.20 -0.57
H 0.12 0.81 0.20 0.28 0.19 0.12
H -1.00 0.23 -2.40 0.20 0.49 -0.11
H 0.13 2.26 -3.16 -0.05 -0.10 0.44
H 1.43 3.64 -1.72 0.56 1.25 -0.91
H 0.18 3.41 -0.52 -0.19 0.49 0.22
H 2.27 2.79 0.33 -0.30 -0.42 -0.36
H 2.46 1.62 -0.83 -0.89 0.71 0.44

Bond to hydrogen, length, relaxed length, force on H away from its neighbour:
C1–H12 1.08 1.08 -0.02
C1–H13 1.06 1.08 0.91
C2–H14 1.08 1.09 0.19
C3–H15 1.05 1.09 1.18
C4–H16 1.12 1.09 -0.83
C4–H17 1.05 1.09 1.61
C6–H18 1.09 1.10 0.33
C6–H19 1.10 1.10 0.00
C6–H20 1.11 1.09 -0.74
N7–H21 1.00 1.02 0.34
C8–H22 1.09 1.08 -0.33
C9–H23 1.10 1.08 -0.45
C10–H24 1.05 1.09 1.62
C10–H25 1.08 1.10 0.48
N11–H26 1.03 1.01 -0.63
N11–H27 1.04 1.02 -1.21